**Heats of reaction (calculated, gas phase, 298.15 K, ±2 kJ/mol)**

| reaction | type | heat of reaction (kJ/mol) |
| --- | --- | --- |
| CCCC(C)=NC + ClCl (chlorine) -> CCCC(C)=NCCl + Cl (hydrogen chloride) | chlorination of a saturated carbon | -122.3 |
| CCCC(C)=NC + ClCl (chlorine) -> CCC(Cl)C(C)=NC + Cl (hydrogen chloride) | chlorination of a saturated carbon | -129.2 |
| CCCC(CC(C)=O)=NC + C (methane) -> CCC (propane) + CN=C(C)CC(C)=O | exchange of groups with methane | 9.7 |
| CCCC(CC(C)=O)=NC + C (methane) -> CC (ethane) + CCC(CC(C)=O)=NC | exchange of groups with methane | 12.5 |
| CCCC(O)=NC + ClCl (chlorine) -> CCC(Cl)C(O)=NC + Cl (hydrogen chloride) | chlorination of a saturated carbon | -121.1 |
| CCCC(O)=NC + [H][H] (hydrogen) -> CCCC(O)NC | hydrogenation of the C=N bond | -53.0 |
| CCCC=NC + ClCl (chlorine) -> CN=CCCCCl + Cl (hydrogen chloride) | chlorination of a saturated carbon | -125.7 |
| CCCC=NC + ClCl (chlorine) -> CCC(Cl)C=NC + Cl (hydrogen chloride) | chlorination of a saturated carbon | -127.5 |
| CN=C(Br)CC1CC1 + Cl (hydrogen chloride) -> CN=C(Cl)CC1CC1 + Br (hydrogen bromide) | exchange of bromine for chlorine | 7.3 |
| CN=C(Br)CC1CC1 + C (methane) -> CCC1CC1 (ethylcyclopropane) + CN=CBr | exchange of groups with methane | 39.0 |
| CN=C(C#N)CC1CC1 + O (water) -> CN=C(CC1CC1)C(N)=O | addition of water to the C≡N bond | -87.4 |
| CN=C(C#N)CC1CC1 + [H][H] (hydrogen) -> CNC(C#N)CC1CC1 | hydrogenation of the C=N bond | -89.1 |
| CN=C(C#N)Cc1cccs1 + ClCl (chlorine) -> CN=C(C#N)Cc1ccc(Cl)s1 + Cl (hydrogen chloride) | chlorination of the aromatic ring | -105.5 |
| CN=C(C#N)Cc1cccs1 + [H][H] (hydrogen) -> CNC(C#N)Cc1cccs1 | hydrogenation of the C=N bond | -93.4 |